Calculated acidities (gas phase, 298.15 K, ±0.03 eV)

CSc1nc2ccc(C(C)=O)cc2[nH]1

| ion formed | atom | deprotonation enthalpy (eV) |
| --- | --- | --- |
| CSc1nc2ccc(C(C)=O)cc2[n-]1 | N | 14.302 |
| [CH2-]C(=O)c1ccc2nc(SC)[nH]c2c1 | C | 15.713 |

CSc1nc2ccc(C(C)C)cc2[nH]1

| ion formed | atom | deprotonation enthalpy (eV) |
| --- | --- | --- |
| CSc1nc2ccc(C(C)C)cc2[n-]1 | N | 14.631 |

CSc1nc2ccc(C(F)(F)F)cc2[nH]1

| ion formed | atom | deprotonation enthalpy (eV) |
| --- | --- | --- |
| CSc1nc2ccc(C(F)(F)F)cc2[n-]1 | N | 14.253 |

CSc1nc2ccc(C(N)=O)cc2[nH]1

| ion formed | atom | deprotonation enthalpy (eV) |
| --- | --- | --- |
| CSc1nc2ccc(C(N)=O)cc2[n-]1 | N | 14.339 |
| CSc1nc2ccc(C([NH-])=O)cc2[nH]1 | N | 15.337 |

CSc1nc2ccc(C=O)cc2[nH]1

| ion formed | atom | deprotonation enthalpy (eV) |
| --- | --- | --- |
| CSc1nc2ccc(C=O)cc2[n-]1 | N | 14.220 |

CSc1nc2ccc(CO)cc2[nH]1

| ion formed | atom | deprotonation enthalpy (eV) |
| --- | --- | --- |
| CSc1nc2ccc(CO)cc2[n-]1 | N | 14.464 |
| CSc1nc2ccc(C[O-])cc2[nH]1 | O | 15.919 |

CSc1nc2ccc(NC(C)=O)cc2[nH]1

| ion formed | atom | deprotonation enthalpy (eV) |
| --- | --- | --- |
| CSc1nc2ccc(NC(C)=O)cc2[n-]1 | N | 14.393 |
| CSc1nc2ccc([N-]C(C)=O)cc2[nH]1 | N | 15.049 |
| [CH2-]C(=O)Nc1ccc2nc(SC)[nH]c2c1 | C | 15.892 |

CSc1nc2ccc(OC(C)=O)cc2[nH]1

| ion formed | atom | deprotonation enthalpy (eV) |
| --- | --- | --- |
| CSc1nc2ccc(OC(C)=O)cc2[n-]1 | N | 14.401 |
| [CH2-]C(=O)Oc1ccc2nc(SC)[nH]c2c1 | C | 15.644 |